# Deprotonation enthalpies (computed, isolated molecules, 298.15 K, ±2 kJ/mol)

## CCc1cc2cccc(O)c2[nH]1

ion formed: atom, deprotonation enthalpy (kJ/mol)
- CCc1cc2cccc(O)c2[n-]1: N, 1434.1
- CCc1cc2cccc([O-])c2[nH]1: O, 1449.2

## CN(C)c1cccc(S(=O)(=O)NCC#N)c1

- CN(C)c1cccc(S(=O)(=O)[N-]CC#N)c1: N, 1392.1
- CN(C)c1cccc(S(=O)(=O)N[CH-]C#N)c1: C, 1471.2